## Molecules heated until they break, 1.5 ps at each temperature, computed

| SMILES | first breaks at (K) | bonds broken | pieces |
| --- | --- | --- | --- |
| O=CC(=O)Pc1cc(OOC(F)(F)C(=O)C(=O)O)c2ccc3c(NNBC4CC4)c(C(=O)O)cc4ccc1c2c43 | 1000 | C–C and O–O | C22H17BN2O5P, C2HO3 and CF2O |
| O=C(F)C(F)(F)c1c(C(F)(F)C(=O)F)c(C(F)(F)C(=O)F)c2c(C(F)(F)C(=O)F)c(C(F)(F)C(=O)F)c(C(F)(F)C(=O)F)c(C(F)(F)C(=O)F)c2c1C(F)(F)C(=O)F | 2500 | C–C | C25F23O7 and CFO |
| C(#CC12CC3CC(C#CNC45CC6CC(CC(C6)C4)C5)(C1)CC(C#CNC14CC5CC(CC(C5)C1)C4)(C3)C2)NC12CC3CC(CC(C3)C1)C2 | 4000 | 7 C–C, 2 C–H, 2 C–N and 2 N–H | C26H30N2, C10H15N, C10H14 and 2 H |
| O=C(O)c1c(C[SiH2]C(F)(F)F)cccc1[N+](=O)[O-] | 4000 | C–F, C–H, C–N, C–Si and Si–H | C8H6FO2Si, CF2, NO2 and H2 |

| SMILES | first breaks at (K) | bonds broken | pieces |
| --- | --- | --- | --- |
| BrNc1ccccc1NBr | 3200 | 2 Br–N, 2 C~C and N–H | C5H4N, CHN, HBr and Br |
| FC(F)(F)SBSC12C3C4C1C1(SBSC(F)(F)F)C4(SBSC(F)(F)F)C3(SBSC(F)(F)F)C21SBSC(F)(F)F | 4000 | 2 B–S, 5 C–C, C–F and 4 C–S | C10H5B2F6S4, C2HBF6S3, 2 BHS, CF2 and SF |
| O=CSS/N=N/NNC1CC(BC(=O)O)CC(C(=O)Br)C1 | 1800 | N–N and N–S | C8H13BBrN2O3, CHOS2 and N2 (nitrogen) |
| CC(C)(C)C(C)(C)/C=C/CN1B(c2ccc([SiH2]C#CCl)cc2)NBN([SiH3])B1[SiH2]SBr | 3200 | Br–S, 2 B–N, C–Cl, C–Si and Si–H | C10H25B2BrN2SSi2 and C8H7BClNSi |
| C=CN=N[SiH](N=NC=C)N=NC=C | 3200 | 3 C–N and 3 N–Si | 3 C2H3, 3 N2 and HSi |
| N#CCC1COCCOC(CC#N)CO1 | 4000 | 3 C–C, C–H and 3 C–O | C3H3NO, C2H4 (ethylene), C2H2N, CH2O, CH3 and CO |
| SO[SiH](OS)[SiH](OS)OS | 4000 | O–S and Si–Si | Si2H5S3O4 and HS |
| CSOC(=O)c1scc(C(=O)NC23CC4CC(CC(C4)C2)C3)c1C#C[SiH3] | 3200 | 2 C–C, C–H and C–N | C9H8NO3S2Si, C10H14 and H |
| Bc1cc([SiH2]C23CC(/N=N/S)(C2)C3)c2ccc3cccc4ccc1c2c43 | 2500 | C–N, C–Si and N–S | C16H12BSi, C5H6, N2 (nitrogen) and HS |
| N#CN1B(BCl)NB(C(=O)NOO/N=N/[SiH3])N(P)B1c1ccc(OC(=O)N[SiH3])cc1 | 1000 | O–O | C9H13B4ClN6O4PSi and SiH3N2O |
| O=C(NP)C(=O)SC12CC(SC(=O)C(=O)NP)(C1)C2 | 4000 | 6 C–C, 2 C–N, 3 C–S and 2 P–H | C4H4, CH3NP, PH3N, 2 COS, 2 CO (carbon monoxide) and H2 (hydrogen) |
| O=CP[SiH](PC=O)[Si](PC=O)(PC=O)PC=O | 3200 | C–H, 2 C–P, P–H, 3 P–Si and Si–Si | C2H4O2P2Si, CH3OPSi, CH3OP2, CO (carbon monoxide) and H |

| SMILES | first breaks at (K) | bonds broken | pieces |
| --- | --- | --- | --- |
| BPC(C)(C)OC(=O)N1BN(Oc2ccc(OC)cc2)B(C(C)(C)Cl)NB1OOOC(C)(C)C(F)(F)F | 1800 | B–P and C–O | C15H23B4ClF3N3O7 and C3H7P |
| COOc1ccc2c(c1)C1(OOC)c3ccc(OOC)cc3C2(OOC)c2cc(OOC)ccc21 | 1800 | 3 O–O | C23H18O8 and 2 CH3O |
| SSC12CC3CC(CC(C#C/C=C/C4CC4)(C3)C1)C2 | 4000 | C–C and 2 C–H | C17H20S2 and H2 |
| B[SiH2]C12CC(C34CC(C(C)(C)C)(C3)C4)(C1)C2 | 2500 | B–H, B–Si and 2 Si–H | C14H22Si and BH3 |
| NOC(=O)C=CN(C=CC(=O)ON)C=CC(=O)ON | 2500 | C–H and N–O | C9H9N3O6, H2N and H |
| CC(C)(C)[SiH2][Si](C(C)(C)C)(C(C)(C)C)C(C)(C)C | 3200 | C–C and 2 C–Si | C8H20Si2 and 2 C4H9 |
| P[SiH]1O[SiH2]O[SiH](P)O1 | 4000 | P–Si and 2 Si–H | PSi3H4O3, H2P and 2 H |
| Fc1ccc(B2NBNBN2c2ccc(F)cc2)cc1 | 4000 | C~C, C–F and C–H | C12H11B3FN3 and HF (hydrogen fluoride) |
| BrNNC12CC(NNBr)(C1)C2 | 1800 | 2 Br–N and 2 N–H | C5H8N4 and 2 HBr (hydrogen bromide) |
| O=S(=O)(NC(F)(F)NBr)NC(F)(F)NBr | 4000 | C–N and 2 N–S | CH2BrF2N2, CHF2N, SO2 (sulfur dioxide) and HNBr |
| FC(F)(F)SSc1cc2ccc3c(SSC(F)(F)F)cc(SSC(F)(F)F)c4ccc(c1SSC(F)(F)F)c2c34 | 4000 | 4 C–S | C17H6F3S6, 3 CF3 and S2 |
| CO/C=C/SSCC1CC(NOC)C1 | 4000 | 2 C–C, 3 C–H, C–S, N–O and S–S | C4H7N, C3H4O, CH2O, CHS, HS and 2 H |

| SMILES | first breaks at (K) | bonds broken | pieces |
| --- | --- | --- | --- |
| COC12CC(C(F)(F)B3NBN(c4ccc(/N=N/F)cc4)B(ONNC(C)(C)C)N3)(C1)C2 | 1800 | C–N, N–H and N–O | C13H17B3F3N5O2, C4H9 and HN2 |
| COOC(=O)C1CC12CC2C(=O)OOC | 2500 | 2 C–C, C–H and O–O | C7H9O3, CH2O, CO2 and H |
| C1CCC(O[SiH]2O[SiH2]O[Si](OC3CCCCC3)(OC3CCCCC3)O2)CC1 | 4000 | 6 C–C, C–H, O–Si and Si–H | C10H20O6Si3, 3 C2H4 (ethylene), C2H3 and H |
| [N-]=[N+]=NC12C3C4C1C1(N=[N+]=[N-])C4(N=[N+]=[N-])C3C21N=[N+]=[N-] | 2500 | 2 C–C and N=N | C8H4N10 and N2 (nitrogen) |